Calculated positions (Å), relaxed positions (Å), forces (eV/Å, ±0.009) and work on the way back, half of force times distance (eV), distorted molecules. Atoms in the order of the SMILES, hydrogens last

**OC[C@H]1C=C[C@H](Cc2ccccc2)C=C1**

31
positions, relaxed positions, forces, work
O -1.347 -0.758 4.030 -1.306 -0.816 3.976 -2.679 -4.853 0.597 0.070
C -0.855 -2.084 3.537 -0.817 -2.090 3.611 0.965 0.780 4.235 0.173
C -0.544 -2.232 2.096 -0.540 -2.209 2.108 -2.251 5.551 0.175 0.060
C -1.868 -2.072 1.364 -1.792 -2.006 1.310 5.771 7.786 -4.987 0.611
C -1.974 -1.035 0.373 -1.947 -1.042 0.403 1.052 -2.674 2.540 0.062
C -0.879 -0.055 -0.041 -0.881 -0.058 0.030 -3.136 1.789 7.392 0.263
C -0.632 -0.028 -1.355 -0.603 -0.128 -1.489 2.045 -2.491 -10.114 0.832
C 0.348 0.993 -1.920 0.350 0.934 -1.962 2.206 -2.011 -0.355 0.069
C 1.725 0.658 -2.255 1.687 0.639 -2.221 -0.889 -2.219 1.655 0.066
C 2.588 1.598 -2.615 2.573 1.635 -2.623 0.780 1.480 -0.952 0.025
C 1.988 2.910 -2.685 2.130 2.945 -2.768 23.690 -3.318 -5.675 1.859
C 0.924 3.273 -2.516 0.796 3.251 -2.513 -20.766 6.411 2.504 1.262
C 0.007 2.238 -2.217 -0.084 2.252 -2.114 -4.173 1.020 2.008 0.300
C 0.317 -0.241 0.740 0.376 -0.267 0.819 6.498 -0.792 5.568 0.422
C 0.595 -1.255 1.731 0.537 -1.243 1.714 -4.265 2.059 -3.520 0.166
H -0.801 -0.161 3.660 -0.761 -0.159 3.534 2.827 3.244 -1.953 0.183
H -1.500 -2.850 3.992 -1.582 -2.807 3.907 -0.486 0.444 -0.752 0.061
H 0.044 -2.233 4.193 0.101 -2.327 4.161 -0.094 -0.040 -0.911 0.014
H -0.202 -3.122 1.927 -0.176 -3.232 1.953 1.880 -5.561 -0.684 0.321
H -2.596 -2.664 1.547 -2.615 -2.679 1.520 -4.794 -3.853 1.231 0.058
H -2.826 -0.896 -0.243 -2.891 -0.954 -0.123 -1.066 -0.219 -0.118 0.034
H -1.286 1.026 0.157 -1.252 0.955 0.229 0.452 -1.508 0.404 0.076
H -1.539 0.003 -1.999 -1.556 -0.026 -2.014 0.160 0.356 0.587 -0.011
H -0.207 -1.051 -1.705 -0.208 -1.118 -1.723 -0.451 1.257 0.601 -0.047
H 2.123 -0.333 -2.088 2.036 -0.379 -2.110 -0.401 -0.354 -0.082 0.026
H 3.660 1.388 -2.941 3.605 1.387 -2.824 -1.752 0.488 0.679 0.088
H 2.728 3.669 -3.167 2.814 3.720 -3.080 -0.875 -1.040 1.195 -0.012
H 0.499 4.310 -2.691 0.442 4.266 -2.628 0.825 -1.399 0.274 0.016
H -1.081 2.344 -1.955 -1.122 2.496 -1.924 0.930 1.011 -0.613 0.048
H 1.287 0.551 0.782 1.200 0.404 0.609 -2.953 -1.875 -0.930 0.347
H 1.445 -1.408 2.347 1.488 -1.343 2.226 0.952 0.535 -0.001 0.038

Sum of the work: 7.480 eV. Energy above the relaxed shape: 6.723 eV

**C[C@@H](C=O)CC#N**

14
positions, relaxed positions, forces, work
C 0.632 -0.786 1.010 0.632 -0.786 1.010 -0.994 -2.053 0.932 0.000
C 0.231 -0.110 -0.219 0.416 0.157 -0.173 6.218 7.220 1.541 1.574
C 0.918 -0.499 -1.435 0.918 -0.499 -1.435 -0.966 -1.785 -0.338 0.000
O 0.248 -0.679 -2.421 0.248 -0.679 -2.421 0.171 0.243 -1.394 0.000
C -1.044 0.573 -0.344 -1.044 0.573 -0.344 -2.451 -1.137 -0.423 0.000
C -1.525 1.308 0.823 -1.525 1.308 0.823 0.390 -0.198 0.092 0.000
N -1.874 1.886 1.762 -1.874 1.886 1.762 -0.023 -0.005 -0.069 0.000
H 1.680 -1.068 1.094 1.680 -1.068 1.094 -0.058 0.157 -0.367 0.000
H 0.333 -0.304 1.939 0.333 -0.304 1.939 -0.086 0.164 -0.226 0.000
H 0.040 -1.694 0.887 0.040 -1.694 0.887 0.155 -0.756 0.987 0.000
H 1.032 1.049 -0.019 1.032 1.049 -0.019 -1.427 -2.442 -0.774 0.000
H 1.972 -0.829 -1.399 1.972 -0.829 -1.399 -0.019 0.457 0.190 0.000
H -1.668 -0.308 -0.492 -1.668 -0.308 -0.492 -1.238 0.304 -0.145 0.000
H -1.161 1.195 -1.230 -1.161 1.195 -1.230 0.327 -0.167 -0.006 0.000

Sum of the work: 1.574 eV. Energy above the relaxed shape: 1.945 eV

**COOC[C@@H](O)CCO**

21
positions, relaxed positions, forces, work
C 1.333 -1.065 2.498 1.333 -1.065 2.498 0.033 -0.043 -0.008 0.000
O 0.814 -1.524 1.266 0.814 -1.524 1.266 0.103 -0.015 0.075 0.000
O 1.674 -0.890 0.261 1.674 -0.890 0.261 -0.043 0.004 -0.022 0.000
C 1.010 -1.083 -0.976 1.010 -1.083 -0.976 0.108 0.079 -0.095 0.000
C -0.287 -0.302 -1.113 -0.287 -0.302 -1.113 -0.042 -0.510 1.210 0.000
O -1.300 -0.959 -0.283 -1.345 -0.929 -0.385 -3.512 2.860 -8.847 0.573
C -0.130 1.164 -0.736 -0.130 1.164 -0.736 -0.072 -0.045 0.037 0.000
C -1.409 1.964 -0.929 -1.409 1.964 -0.929 -0.012 0.025 0.002 0.000
O -2.415 1.626 0.005 -2.415 1.626 0.005 0.012 -0.041 -0.054 0.000
H 1.245 0.017 2.577 1.245 0.017 2.577 -0.003 0.015 0.000 0.000
H 2.373 -1.369 2.608 2.373 -1.369 2.608 0.002 0.011 0.000 0.000
H 0.723 -1.550 3.256 0.723 -1.550 3.256 -0.005 0.008 -0.003 0.000
H 0.829 -2.148 -1.135 0.829 -2.148 -1.135 -0.008 0.014 0.006 0.000
H 1.740 -0.726 -1.703 1.740 -0.726 -1.703 0.029 -0.016 -0.011 0.000
H -0.588 -0.368 -2.162 -0.588 -0.368 -2.162 -0.345 -0.208 0.223 0.000
H -0.971 -1.180 0.467 -0.971 -1.180 0.467 3.745 -2.113 7.489 0.000
H 0.193 1.244 0.304 0.193 1.244 0.304 -0.003 -0.013 -0.026 0.000
H 0.659 1.597 -1.356 0.659 1.597 -1.356 0.006 -0.001 -0.031 0.000
H -1.772 1.832 -1.956 -1.772 1.832 -1.956 0.004 0.000 0.006 0.000
H -1.205 3.024 -0.789 -1.205 3.024 -0.789 0.005 0.007 -0.006 0.000
H -2.472 0.664 -0.004 -2.472 0.664 -0.004 0.000 -0.019 0.056 0.000

Sum of the work: 0.573 eV. Energy above the relaxed shape: 0.507 eV

**C=CC[C@@H]1O[C@H]1N**

16
positions, relaxed positions, forces, work
C 2.637 -1.293 -0.394 2.684 -1.353 -0.355 8.981 -1.330 -0.075 0.249
C 1.438 -1.232 -0.055 1.407 -1.318 0.019 -6.597 -1.549 5.865 0.386
C 0.324 -0.473 -0.686 0.332 -0.574 -0.713 0.208 -6.520 -2.399 0.362
C -0.419 0.408 0.064 -0.313 0.456 0.172 0.604 3.927 1.839 0.226
O -1.073 -0.099 1.139 -1.189 -0.055 1.196 -2.855 -1.214 0.848 0.163
C -1.939 0.612 0.172 -1.733 0.758 0.134 8.371 6.853 5.784 1.253
N -2.207 2.092 0.547 -2.231 2.045 0.423 -7.195 -7.222 -5.777 0.614
H 3.049 -0.720 -1.259 3.021 -0.843 -1.249 -0.274 -0.592 0.774 0.044
H 3.632 -1.952 0.350 3.423 -1.895 0.216 -3.451 1.998 -2.541 0.588
H 1.009 -1.853 0.921 1.096 -1.834 0.920 1.453 1.539 -2.394 0.079
H 0.739 -0.208 -1.574 0.749 -0.086 -1.595 0.716 2.031 -2.702 0.156
H -0.340 -1.288 -0.982 -0.442 -1.269 -1.044 -0.317 -0.382 -0.303 0.022
H 0.417 1.091 0.304 0.351 1.241 0.527 -1.464 1.637 0.673 0.246
H -2.351 0.258 -0.611 -2.363 0.199 -0.547 -3.907 -3.059 -4.458 -0.029
H -3.141 1.972 0.954 -3.159 1.998 0.818 0.592 1.077 0.159 -0.002
H -1.635 2.517 1.085 -1.631 2.528 1.078 5.134 2.805 4.704 0.009

Sum of the work: 4.366 eV. Energy above the relaxed shape: 4.743 eV

**CC(=O)O[C@H]1C=C[C@H]([S@@](C)=O)C=C1**

25
positions, relaxed positions, forces, work
C -0.655 -1.311 4.114 -0.663 -1.304 4.122 -0.052 0.356 0.437 0.003
C -1.082 -0.945 2.737 -1.119 -0.911 2.749 -3.857 -0.250 -0.953 0.061
O -2.221 -1.174 2.261 -2.207 -1.130 2.282 2.710 0.304 1.203 0.038
O -0.165 -0.298 2.056 -0.131 -0.286 2.078 1.251 0.122 0.579 0.028
C -0.478 0.091 0.723 -0.449 0.112 0.717 3.113 0.524 -0.681 0.053
C 0.530 1.182 0.362 0.510 1.200 0.367 -0.758 0.417 0.902 0.014
C 1.331 1.151 -0.695 1.336 1.140 -0.677 -0.093 -0.543 -0.155 0.001
C 1.369 -0.002 -1.626 1.382 -0.025 -1.599 -1.118 -1.366 0.562 0.016
S 1.071 0.469 -3.347 1.077 0.504 -3.346 -0.582 0.945 0.199 0.015
C -0.552 1.245 -3.088 -0.552 1.218 -3.113 -0.871 -3.340 -2.338 0.074
O 1.987 1.609 -3.569 2.005 1.632 -3.598 0.397 0.062 -0.368 0.010
C 0.469 -1.174 -1.240 0.466 -1.139 -1.229 -1.035 2.829 2.740 0.066
C -0.386 -1.069 -0.164 -0.367 -1.074 -0.190 1.749 -0.545 -2.562 0.051
H 0.074 -2.095 4.025 0.097 -2.078 4.032 0.459 -0.314 0.112 0.003
H -1.507 -1.689 4.667 -1.507 -1.679 4.689 -0.063 0.008 -0.051 -0.001
H -0.206 -0.464 4.663 -0.211 -0.453 4.625 -0.161 -0.377 -0.473 0.007
H -1.420 0.481 0.728 -1.474 0.491 0.733 -2.665 1.027 0.009 0.077
H 0.535 2.063 1.028 0.514 2.064 1.019 0.030 -0.615 -0.363 0.001
H 2.021 1.937 -0.926 2.003 1.961 -0.905 0.114 0.417 0.024 0.004
H 2.363 -0.385 -1.684 2.410 -0.389 -1.692 1.006 -0.196 -0.140 0.025
H -0.842 1.604 -4.085 -0.850 1.603 -4.085 0.082 -0.045 0.334 0.000
H -0.507 2.012 -2.418 -0.489 2.028 -2.388 0.271 1.930 1.865 0.046
H -1.268 0.427 -2.792 -1.244 0.446 -2.784 0.626 0.937 -0.149 0.016
H 0.508 -2.047 -1.798 0.487 -2.026 -1.849 0.039 -1.437 -1.009 0.010
H -1.025 -1.878 0.057 -1.023 -1.902 0.045 -0.590 -0.846 0.278 0.008

Sum of the work: 0.627 eV. Energy above the relaxed shape: 0.616 eV